## Tautomeric equilibria (calculated, isolated molecules, 298.15 K, ±1.7 kJ/mol)

tautomer A	tautomer B	ΔH (A to B) (kJ/mol)	ΔG (A to B) (kJ/mol)
C=Cc1c[nH]c(CN)n1	C=Cc1cnc(CN)[nH]1	1	0
C=Cc1c[nH]c(CN)n1	CC=C1C=NC(CN)=N1	42	39